## Reaction enthalpies from bond strengths, computed (gas phase, 298.15 K, bond dissociation enthalpies in kJ/mol, ±2 kJ/mol)

C#Cc1ccnc(C#C)n1 + hydrogen fluoride (F) → C#Cc1nccc(F)n1 + acetylene (C#C); broken C-C in C#Cc1ccnc(C#C)n1 552.0, F-H in hydrogen fluoride (F) 570.3; formed C-F in C#Cc1nccc(F)n1 526.6, C-H in acetylene (C#C) 557.2; ΔH 1122.3 - 1083.8 = 38.5 kJ/mol